# Computed bonds broken and formed (isolated molecules, 298.15 K, bond dissociation enthalpies in kcal/mol, machine-learned potential, ±0.5 kcal/mol)

OCCOC=CC1CCC1 + methane (C) -> ethanol (CCO) + COC=CC1CCC1
Broken: C-C in OCCOC=CC1CCC1 86.7, C-H in methane (C) 104.7
Formed: C-C in ethanol (CCO) 87.0, C-H in COC=CC1CCC1 98.2
ΔH = 191.4 - 185.2 = 6.2 kcal/mol